## Computed heats of reaction (isolated molecules, 298.15 K, ±0.03 eV)

{"reaction": "C=C(C)CN(C)C(C)=O + ClCl ⇌ C=C(C)C(Cl)N(C)C(C)=O + Cl", "heat_of_reaction_ev": -1.314}
{"reaction": "C=C(C)CN(C)C(C)=O + Cl ⇌ CC(=O)N(C)CC(C)CCl", "heat_of_reaction_ev": -0.567}
{"reaction": "C=CCC(=O)N(C)C + C ⇌ C=C + CCC(=O)N(C)C", "heat_of_reaction_ev": 0.179}
{"reaction": "C=CCC(=O)N(C)C + ClCl ⇌ C=CCC(=O)N(C)CCl + Cl", "heat_of_reaction_ev": -1.375}
{"reaction": "C=CCC(=O)N(C)CC + O ⇌ CCN(C)C(=O)CCCO", "heat_of_reaction_ev": -0.494}
{"reaction": "C=CCC(=O)N(C)CC + C=CC=C ⇌ CCN(C)C(=O)CC1CC=CCC1", "heat_of_reaction_ev": -1.758}
{"reaction": "C=CCC(=O)N(C)CS + ClCl ⇌ C=CCC(=O)N(CS)CCl + Cl", "heat_of_reaction_ev": -1.301}
{"reaction": "C=CCC(=O)N(C)CS + O ⇌ C=CCC(=O)O + CNCS", "heat_of_reaction_ev": 0.244}